Computed vibrations of C=C(C)[C@H](C=O)/C=C\C1CCC1, C11H16O (gas phase, harmonic):

Frequencies (harmonic, cm-1): 16, 38, 57, 62, 93, 138, 172, 183, 203, 240, 281, 359, 409, 424, 520, 525, 580, 650, 708, 730, 747, 787, 796, 815, 911, 916, 920, 937, 951, 978, 992, 1006, 1012, 1040, 1051, 1071, 1107, 1110, 1175, 1203, 1232, 1241, 1253, 1256, 1268, 1277, 1282, 1297, 1308, 1351, 1410, 1416, 1445, 1453, 1482, 1486, 1491, 1502, 1516, 1695, 1699, 1779, 2929, 3031, 3034, 3054, 3057, 3068, 3070, 3098, 3115, 3119, 3131, 3133, 3135, 3139, 3185, 3229
Zero-point energy: 638 kJ/mol
Entropy at 298.15 K (vibrations below 60 cm^-1 counted as 60): 481.1 J/(mol K)
Rotational constants (GHz): 1.579, 0.528, 0.457